**Computed vibrations (gas phase, harmonic)**

N#Cc1ccc(CCO)c(O)c1, C9H9NO2

Harmonic vibrations (cm^-1): 52, 83, 129, 168, 187, 221, 238, 276, 320, 403, 428, 437, 483, 527, 551, 596, 641, 657, 693, 741, 762, 833, 881, 904, 958, 965, 992, 1049, 1096, 1133, 1171, 1181, 1209, 1272, 1278, 1289, 1320, 1346, 1374, 1391, 1444, 1477, 1495, 1526, 1541, 1612, 1670, 2281, 3032, 3042, 3083, 3099, 3177, 3216, 3216, 3622, 3869
Zero-point energy: 103.8 kcal/mol
Entropy at 298.15 K (vibrations below 60 cm^-1 counted as 60): 428.5 J/(mol K)
Rotational constants (GHz): 2.340, 0.518, 0.449

N#C[C@H]1C[C@@H](c2ccccc2)C(=O)O1, C11H9NO2

Harmonic vibrations (cm^-1): 26, 46, 96, 99, 154, 187, 268, 270, 303, 408, 440, 481, 505, 521, 601, 621, 628, 656, 708, 727, 769, 814, 855, 868, 924, 943, 987, 997, 1008, 1020, 1046, 1051, 1083, 1096, 1106, 1157, 1175, 1201, 1205, 1220, 1275, 1305, 1324, 1346, 1355, 1383, 1394, 1490, 1502, 1537, 1635, 1656, 1869, 2302, 3038, 3060, 3080, 3148, 3172, 3173, 3190, 3200, 3211
Zero-point energy: 111.4 kcal/mol
Entropy at 298.15 K (vibrations below 60 cm^-1 counted as 60): 446.6 J/(mol K)
Rotational constants (GHz): 1.546, 0.389, 0.367